Calculated geometry (isolated molecules, Å, at the energy minimum):

**O[C@H](/C=C/C1CC1)c1cccs1, C10H12OS**

Rotational constants (GHz): 1.198, 0.504, 0.419

24
O[C@H](/C=C/C1CC1)c1cccs1
H -0.4154 2.4154 -1.4011
H 4.2058 0.1392 0.8427
C -0.1016 1.4076 0.7691
C -1.3906 1.5021 -0.0009
C 2.0616 0.3615 1.3895
H 3.0531 -0.7230 -0.2736
H 3.1138 -0.9804 2.8175
H -1.7294 0.6262 -2.7241
H 0.5271 -0.4687 0.0840
H 0.1342 2.2789 1.3711
C -2.4280 -1.4119 -2.1866
H -3.0386 -3.0972 -0.9108
C 2.5829 -0.9687 1.8784
C 0.7694 0.3987 0.6917
S -2.3234 -1.1340 0.3484
H -2.1769 1.8574 0.6682
O -1.2786 2.5201 -0.9918
H 1.9657 -1.8341 1.6893
H 2.2889 1.2230 2.0020
C -2.6743 -2.0912 -1.0304
C -1.8401 0.2051 -0.6209
H -2.5844 -1.8320 -3.1678
C 3.2322 -0.3044 0.7053
C -1.9534 -0.0897 -1.9493

**O[C@H](/C=C\C1CC1)c1cccs1, C10H12OS**

Rotational constants (GHz): 1.348, 0.527, 0.411

24
O[C@H](/C=C\C1CC1)c1cccs1
C -0.9772 -1.0088 0.4916
C 2.0106 0.5151 -2.4062
C -1.2175 0.2973 1.2058
H -1.6426 -0.3242 3.2205
H 0.8498 -1.8018 1.3797
H -2.5570 -1.8450 1.2500
H 2.5954 -1.5678 -2.8937
O -1.6284 -2.0752 1.1670
H 1.6250 1.3810 -2.9213
H 1.3095 -0.8804 -3.9849
H -1.3553 -0.9270 -0.5312
H 2.9121 0.6847 -1.8366
H 2.3688 -1.3642 -0.4040
C -1.6260 1.8696 2.8673
C 1.8210 -0.8289 -3.0365
S -1.0676 1.7970 0.3777
H -1.4276 3.7668 1.7704
C 0.4841 -1.3465 0.4680
C 1.0064 -0.4521 -1.8228
H -0.0302 -0.2106 -2.0070
H -1.8576 2.2313 3.8569
C 1.3260 -1.0929 -0.5366
C -1.5158 0.4918 2.5258
C -1.4059 2.6908 1.8004

**O[C@H](/C=C\C1CCC1)CF, C8H13FO**

Rotational constants (GHz): 2.451, 0.627, 0.550

23
O[C@H](/C=C\C1CCC1)CF
H -2.6867 0.9874 -0.1772
H -1.0162 -0.5826 1.7763
H -0.7643 -1.9985 -0.2210
O -3.0792 -0.5240 1.7027
C 2.8583 0.6389 -0.6947
F -1.8737 -2.9631 1.1613
H 1.3264 0.4912 -2.2478
H -3.1758 -1.3214 2.2296
C 1.9130 1.5878 0.0711
H -2.5371 -1.9729 -0.4606
C -0.5994 1.0473 -0.4068
H 1.7109 2.4896 -0.5076
H 1.5974 -1.0864 -1.4798
H -0.6699 1.8770 -1.1038
C 1.6061 -0.0098 -1.3208
C -1.8281 -0.6051 1.0424
C -1.7330 0.5600 0.1051
C 0.7768 0.5548 -0.1352
C -1.7319 -1.9018 0.2692
H 3.3590 -0.0495 -0.0159
H 0.7886 -0.1647 0.6845
H 2.1649 1.8667 1.0917
H 3.5941 1.0789 -1.3627